Binding of pairs of molecules, computed (isolated molecules, best geometry found, against the relaxed molecules far apart, ±0.4 kJ/mol)

pair	interaction energy (kJ/mol)
C#CC[C@@H](F)Cl with chlorobenzene, Clc1ccccc1	-22.5
SC1=C[C@@H](Cl)C1 with methanol, CO	-21.0
CS[C@@H]1CCO1 with toluene, Cc1ccccc1	-20.7
CC(O)(O)CCl with acetylene, C#C	-18.4
CN(C)C1=CC1 with trimethylamine, CN(C)C	-15.9
N=C(O)CCCl with methyl formate, COC=O	-40.4
CCOC(C)=N with hydrogen chloride, Cl	-40.0
O=C(CO)CCl with toluene, Cc1ccccc1	-27.5
CO[C@@](C)(O)Br with benzonitrile, N#Cc1ccccc1	-33.6
N[C@@H]1CS1 with fluoroform, FC(F)F	-18.1
C=C/C=C/C with toluene, Cc1ccccc1	-18.1
OC1CCCC1 with ethane, CC	-8.3